**Computed conformers (isolated molecules, atoms numbered as in the SMILES, hydrogens last, from a machine-learned potential, ±0.004 eV)**

CS(=O)(=O)c1cccc(/C=C\C[N+](=O)[O-])c1

conformer,shape,ΔE (eV)
1,C1-S2-C5-C6 111°; C8-C9-C10-C11 -129°; C10-C11-C12-N13 -110°; C11-C12-N13-O14 114°,0.000
2,C1-S2-C5-C6 89°; C8-C9-C10-C11 44°; C10-C11-C12-N13 -112°; C11-C12-N13-O14 -85°,0.000
3,C1-S2-C5-C6 -108°; C8-C9-C10-C11 -145°; C10-C11-C12-N13 -109°; C11-C12-N13-O14 -101°,0.001
4,C1-S2-C5-C6 87°; C8-C9-C10-C11 -44°; C10-C11-C12-N13 112°; C11-C12-N13-O14 82°,0.004

CSC/C=C\c1cccc(C(C)C)c1

conformer,shape,ΔE (eV)
1,C1-S2-C3-C4 -67°; S2-C3-C4-C5 111°; C4-C5-C6-C7 -134°; C9-C10-C11-C12 115°,0.000
2,C1-S2-C3-C4 67°; S2-C3-C4-C5 -108°; C4-C5-C6-C7 -53°; C9-C10-C11-C12 112°,0.007
3,C1-S2-C3-C4 -67°; S2-C3-C4-C5 112°; C4-C5-C6-C7 -134°; C9-C10-C11-C12 -64°,0.008
4,C1-S2-C3-C4 67°; S2-C3-C4-C5 -110°; C4-C5-C6-C7 -51°; C9-C10-C11-C12 -64°,0.008

CSC/C=C/c1cccc(C2CC2)c1

conformer,shape,ΔE (eV)
1,C1-S2-C3-C4 -67°; S2-C3-C4-C5 112°; C4-C5-C6-C7 -166°; C9-C10-C11-C12 -145°,0.000
2,C1-S2-C3-C4 67°; S2-C3-C4-C5 -112°; C4-C5-C6-C7 165°; C9-C10-C11-C12 49°,0.043
3,C1-S2-C3-C4 66°; S2-C3-C4-C5 -111°; C4-C5-C6-C7 -13°; C9-C10-C11-C12 -130°,0.043
4,C1-S2-C3-C4 -67°; S2-C3-C4-C5 111°; C4-C5-C6-C7 12°; C9-C10-C11-C12 -52°,0.044
5,C1-S2-C3-C4 65°; S2-C3-C4-C5 -113°; C4-C5-C6-C7 1°; C9-C10-C11-C12 60°,0.044